Reaction enthalpies from bond strengths, calculated (isolated molecules, 298.15 K, bond dissociation enthalpies in kJ/mol, from a machine-learned potential, ±2 kJ/mol)

Nc1cccc(C(F)(F)F)c1 + BrBr -> NBr + FC(F)(F)c1cccc(Br)c1; broken N-C in Nc1cccc(C(F)(F)F)c1 439.7, Br-Br in BrBr 192.5; formed N-Br in NBr 217.8, C-Br in FC(F)(F)c1cccc(Br)c1 341.9; ΔH 632.2 - 559.7 = 72.5 kJ/mol

Nc1cccc(S)c1 + N -> NNc1cccc(S)c1 + [H][H]; broken N-H in Nc1cccc(S)c1 382.1, N-H in N 448.6; formed N-N in NNc1cccc(S)c1 228.5, H-H in [H][H] 435.4; ΔH 830.7 - 663.9 = 166.8 kJ/mol

O=C(O)c1cccc(-c2ccccc2)c1 + S -> Sc1cccc(-c2ccccc2)c1 + O=CO; broken C-C in O=C(O)c1cccc(-c2ccccc2)c1 447.0, S-H in S 380.5; formed C-S in Sc1cccc(-c2ccccc2)c1 366.8, C-H in O=CO 411.6; ΔH 827.5 - 778.4 = 49.1 kJ/mol